Dissociation curves (computed, isolated molecules, molecules kept rigid in the shapes that they have in contact, zero with the same shapes far apart, ±0.4 kJ/mol)

CC#CSC and fluorobenzene, Fc1ccccc1, S···C

distance (Å),interaction energy (kJ/mol)
3.22,-8
3.42,-15
3.62,-17
3.82,-16
4.02,-14
4.32,-11
4.62,-8
5.12,-5
5.62,-3
6.62,-1
7.62,-1
9.62,0

OCC1=CC1 and hydrogen chloride, Cl, O···Cl

distance (Å),interaction energy (kJ/mol)
2.72,-9
2.92,-24
3.12,-27
3.32,-26
3.52,-22
3.82,-17
4.12,-12
4.62,-7
5.12,-5
6.12,-2
7.12,-1
9.12,0

ethylene oxide, C1CO1 and carbon dioxide, O=C=O, O···C

distance (Å),interaction energy (kJ/mol)
2.38,-3
2.58,-13
2.78,-15
2.98,-14
3.18,-12
3.48,-8
3.78,-6
4.28,-3
4.78,-2
5.78,-1
6.78,0
8.78,0